# Reaction enthalpies from bond strengths (computed, gas phase, 298.15 K, bond dissociation enthalpies in kJ/mol, ±2 kJ/mol)

C=C(C)SC + Cl → CSC(C)=CCl + [H][H]
Broken: C-H in C=C(C)SC 464, Cl-H in Cl 431
Formed: C-Cl in CSC(C)=CCl 397, H-H in [H][H] 435
ΔH = 895 - 832 = 63 kJ/mol

O=[N+]([O-])c1ccc(Cl)nc1 + S → O=[N+]([O-])c1ccc(Cl)nc1S + [H][H]
Broken: C-H in O=[N+]([O-])c1ccc(Cl)nc1 462, S-H in S 380
Formed: C-S in O=[N+]([O-])c1ccc(Cl)nc1S 362, H-H in [H][H] 435
ΔH = 842 - 797 = 45 kJ/mol